# Geometry, computed (gas phase, Å, at the energy minimum)

43
C13H23BrCl2O2SSi
H -4.17 -0.00 -0.50
H 3.78 -0.25 1.04
C -0.16 -1.01 -0.68
H -1.64 -0.66 0.81
H -0.16 -0.75 2.69
C 0.21 1.40 -1.15
C -1.59 -0.71 -0.27
C 0.84 0.15 -0.50
H 2.35 2.56 2.36
H 2.51 0.54 -1.85
C -1.17 1.72 -0.60
C -3.52 0.86 -0.30
H 0.11 1.23 -2.22
H -1.63 -3.66 0.16
H 0.88 2.26 -1.03
C 1.97 -0.31 -1.44
H 0.54 0.61 3.56
Si 1.42 0.53 1.29
S 0.48 -2.48 0.25
O -3.39 1.06 1.10
H -2.22 -1.54 -0.59
H -0.78 0.88 2.42
H 2.77 -1.56 1.69
O -0.13 -1.28 -2.06
H 1.67 -2.10 -2.67
H -2.24 0.47 -1.95
C 1.97 2.33 1.37
Br -1.78 3.39 -1.43
C -2.14 0.59 -0.87
H 2.69 -0.96 -0.93
H -0.21 -4.70 -0.09
C 2.95 -0.48 1.70
H 1.18 3.04 1.13
Cl 3.50 -0.06 3.36
C -0.66 -3.74 -0.33
H -3.96 1.74 -0.78
Cl 3.32 2.64 0.23
C 1.22 -1.12 -2.52
H -4.22 1.39 1.44
H -0.77 -3.65 -1.41
H 1.17 -0.60 -3.48
H -1.15 1.95 0.46
C 0.13 0.30 2.61

Structure: CS[C@@]12C[C@@H](CO)[C@H](Br)C[C@]1([Si](C)(CCl)CCl)CCO2

21
C7H10Cl2OS
C 1.14 0.68 1.22
C -0.64 -2.78 0.23
C -0.21 1.38 -1.19
H 1.49 0.11 -1.70
H -0.60 -3.83 0.53
C 0.64 -0.37 0.25
O 1.76 1.85 0.79
Cl -2.66 0.50 -0.26
H -1.45 -2.28 0.77
H -0.89 0.11 1.88
C -0.34 0.51 1.04
C -1.10 1.34 0.05
H 2.70 1.68 0.70
H -0.08 -0.70 -1.74
H -0.82 -2.73 -0.84
Cl -1.05 1.73 -2.72
H 1.51 0.29 2.16
C 0.53 0.04 -1.21
H 0.50 2.19 -1.05
H -1.37 2.34 0.40
S 0.95 -2.06 0.67

Structure: CS[C@@]12C[C@@H](Cl)[C@@H](Cl)[C@@H]1[C@@H]2O

21
C7H10Cl2OS
C -0.56 -1.05 -2.72
H 0.56 0.74 2.98
H 0.32 1.59 -1.15
H -0.61 -0.02 -3.05
C -0.07 0.73 2.09
C -0.24 1.24 -0.28
H -1.11 -1.68 -3.42
C -0.10 -0.58 1.36
Cl 0.10 3.42 1.38
C 1.00 -0.92 0.38
H 1.92 -0.36 0.38
S -1.37 -1.24 -1.11
H -0.62 -1.42 1.80
Cl -1.73 1.10 2.65
H 1.49 1.63 0.97
H -1.26 1.62 -0.33
O 1.24 -2.26 0.10
H 0.47 -1.38 -2.66
C 0.41 1.72 1.02
H 0.43 -2.62 -0.28
C -0.26 -0.27 -0.13

Structure: CS[C@@]12C[C@@H](Cl)[C@@H](Cl)[C@@H]1[C@H]2O

21
C7H10Cl2OS
C -0.40 -1.46 -0.96
H 1.24 -0.16 -1.50
Cl -1.78 -2.48 1.19
H 0.48 -1.97 0.95
H 2.31 0.99 1.42
C -0.49 -0.07 1.03
H -0.29 0.28 -2.27
C 0.16 -0.09 -1.35
H -3.06 -0.29 0.13
H -0.17 0.17 2.03
C -1.51 0.83 0.38
C 2.42 1.59 0.52
H 3.08 2.43 0.72
O -2.53 0.30 -0.42
C -0.11 0.82 -0.16
S 0.83 2.30 0.04
H 2.84 0.99 -0.29
Cl 0.58 -2.80 -1.63
H -1.40 -1.60 -1.35
H -1.78 1.70 0.95
C -0.42 -1.49 0.57

Structure: CS[C@@]12C[C@@H](Cl)[C@H](Cl)[C@@H]1[C@@H]2O

48
C16H27N3OS
H -0.84 -1.11 1.77
C 3.43 -2.50 1.91
H -1.91 3.64 1.99
C -1.84 1.97 -2.08
H -3.72 -0.22 -0.48
C -1.90 2.43 -0.63
C 0.22 -0.91 1.59
C 1.03 -1.79 2.54
H -3.63 3.27 -1.73
N -0.61 -0.52 -0.67
H 2.19 -3.20 0.27
H 0.87 -2.84 2.27
H -0.54 0.48 -0.81
N -2.04 -0.48 -2.51
C 3.13 -2.67 0.42
H -2.52 -1.10 -3.14
H 2.83 -1.48 3.68
H -0.41 4.59 1.95
H 0.38 0.15 1.84
H 3.34 -3.48 2.40
H -0.95 2.01 -2.68
C 2.40 -1.17 -1.62
H 2.73 -0.49 2.24
O -1.04 -2.41 -1.87
C -1.21 4.16 1.35
H 1.86 0.51 -0.28
H 3.91 -3.29 -0.04
H -2.19 0.93 0.65
C 3.07 -1.34 -0.29
H 1.90 -2.04 -2.03
N -2.78 1.57 0.13
C 2.53 -1.50 2.63
H 4.47 -2.19 2.03
C -2.55 3.25 -1.70
C -3.54 0.78 -0.86
H -1.72 4.95 0.81
C 1.78 -0.57 -0.39
H 2.86 -0.52 -2.35
H -3.44 0.89 -3.02
H -4.51 1.25 -1.02
H -2.05 4.17 -1.97
C 0.47 -1.12 0.10
C -2.75 0.75 -2.20
H 3.95 -0.72 -0.13
C -1.21 -1.22 -1.69
H 0.41 -2.19 -0.12
H 0.59 -1.68 3.54
S -0.45 3.01 0.19

Structure: CS[C@@]12C[C@@H]1[C@@H](NC(=O)N[C@@H]1CCCCC[C@H]3C[C@H]31)CN2